## Deprotonation enthalpies, computed (gas phase, 298.15 K, machine-learned potential, ±0.5 kcal/mol)

### N#CC1C(N)C1CCO

ion formed	atom	deprotonation enthalpy (kcal/mol)
N#CC1C(N)C1CC[O-]	O	356.7
N#C[C-]1C(N)C1CCO	C	366.9

### N#CC1CC(Br)CN1

ion formed	atom	deprotonation enthalpy (kcal/mol)
N#CC1CC(Br)C[N-]1	N	363.1
N#C[C-]1CC(Br)CN1	C	365.2